Vibrations, computed (gas phase, harmonic):

SCCCCCCc1ccccc1, C12H18S

Frequencies (harmonic, cm-1): 18, 21, 38, 64, 126, 131, 168, 202, 242, 256, 274, 352, 365, 411, 420, 487, 506, 576, 629, 679, 711, 712, 744, 764, 788, 852, 858, 862, 899, 928, 942, 987, 991, 1003, 1005, 1019, 1050, 1059, 1083, 1096, 1108, 1121, 1150, 1173, 1193, 1198, 1228, 1236, 1272, 1298, 1315, 1328, 1337, 1342, 1357, 1373, 1386, 1391, 1416, 1477, 1485, 1486, 1489, 1495, 1498, 1512, 1533, 1632, 1653, 2700, 3008, 3018, 3021, 3030, 3033, 3050, 3064, 3067, 3076, 3079, 3083, 3120, 3165, 3169, 3185, 3194, 3207
Zero-point energy: 712 kJ/mol
Entropy at 298.15 K (vibrations below 60 cm^-1 counted as 60): 492.0 J/(mol K)
Rotational constants (GHz): 0.898, 0.394, 0.318

CNCN(c1cnsn1)[C@@]1(Cl)[C@@H](Br)[C@@]1(F)CO, C8H11BrClFN4OS

Frequencies (harmonic, cm-1): 39, 52, 61, 74, 85, 114, 125, 137, 149, 160, 185, 229, 236, 242, 255, 274, 309, 322, 334, 380, 460, 479, 524, 532, 565, 581, 652, 709, 712, 740, 788, 818, 826, 838, 864, 880, 931, 953, 994, 1007, 1032, 1034, 1060, 1120, 1138, 1167, 1189, 1190, 1226, 1235, 1258, 1276, 1301, 1327, 1377, 1380, 1403, 1437, 1454, 1466, 1469, 1492, 1499, 1504, 1525, 1528, 1559, 2986, 3001, 3039, 3040, 3079, 3098, 3136, 3209, 3254, 3522, 3717
Zero-point energy: 534 kJ/mol
Entropy at 298.15 K (vibrations below 60 cm^-1 counted as 60): 569.6 J/(mol K)
Rotational constants (GHz): 0.389, 0.258, 0.203

CNCN(c1cnsn1)[C@@]1(Cl)[C@@H](Br)[C@]1(F)CO, C8H11BrClFN4OS

Frequencies (harmonic, cm-1): 25, 42, 65, 83, 106, 116, 126, 140, 145, 177, 190, 206, 214, 238, 262, 304, 329, 355, 372, 394, 432, 463, 519, 523, 546, 634, 668, 691, 700, 736, 780, 807, 816, 860, 862, 865, 894, 943, 967, 1011, 1035, 1047, 1073, 1094, 1103, 1154, 1169, 1196, 1218, 1232, 1265, 1284, 1315, 1342, 1370, 1384, 1425, 1445, 1460, 1470, 1488, 1495, 1508, 1509, 1520, 1530, 1568, 3009, 3045, 3062, 3100, 3103, 3130, 3141, 3198, 3236, 3537, 3619
Zero-point energy: 535 kJ/mol
Entropy at 298.15 K (vibrations below 60 cm^-1 counted as 60): 564.2 J/(mol K)
Rotational constants (GHz): 0.382, 0.292, 0.207

CNCN(c1cnsn1)[C@@]1(Cl)[C@H](Br)[C@]1(F)CO, C8H11BrClFN4OS

Frequencies (harmonic, cm-1): 32, 47, 63, 71, 94, 107, 120, 135, 148, 164, 202, 217, 237, 241, 250, 263, 318, 325, 349, 387, 433, 477, 521, 523, 585, 592, 611, 697, 702, 758, 795, 815, 850, 870, 872, 873, 925, 964, 992, 1012, 1020, 1056, 1072, 1102, 1106, 1136, 1187, 1192, 1220, 1246, 1266, 1281, 1313, 1328, 1370, 1384, 1422, 1443, 1459, 1471, 1490, 1502, 1509, 1517, 1525, 1538, 1570, 3005, 3052, 3054, 3096, 3099, 3102, 3138, 3193, 3223, 3508, 3578
Zero-point energy: 535 kJ/mol
Entropy at 298.15 K (vibrations below 60 cm^-1 counted as 60): 570.0 J/(mol K)
Rotational constants (GHz): 0.358, 0.274, 0.181

C[C@@H](F)C1CC1, C5H9F

Frequencies (harmonic, cm-1): 92, 197, 233, 288, 353, 483, 497, 768, 827, 840, 901, 947, 968, 1004, 1054, 1078, 1114, 1134, 1152, 1202, 1224, 1242, 1331, 1366, 1415, 1452, 1477, 1494, 1505, 1523, 3041, 3049, 3131, 3138, 3146, 3152, 3168, 3233, 3247
Zero-point energy: 344 kJ/mol
Entropy at 298.15 K (vibrations below 60 cm^-1 counted as 60): 331.8 J/(mol K)
Rotational constants (GHz): 6.166, 2.625, 2.029

OCc1cccc(/C=C/[C@@H]2CO2)c1, C11H12O2

Frequencies (harmonic, cm-1): 15, 39, 70, 92, 112, 156, 190, 259, 271, 312, 382, 403, 431, 460, 520, 547, 622, 662, 706, 772, 798, 810, 851, 893, 909, 927, 968, 972, 993, 1002, 1008, 1016, 1066, 1073, 1101, 1117, 1164, 1176, 1177, 1186, 1211, 1250, 1278, 1294, 1323, 1346, 1348, 1378, 1422, 1429, 1480, 1513, 1520, 1524, 1632, 1655, 1706, 3022, 3087, 3110, 3128, 3162, 3168, 3172, 3180, 3191, 3200, 3210, 3833
Zero-point energy: 538 kJ/mol
Entropy at 298.15 K (vibrations below 60 cm^-1 counted as 60): 464.7 J/(mol K)
Rotational constants (GHz): 1.511, 0.371, 0.307